## Conformers (computed, isolated molecules, atoms numbered as in the SMILES, hydrogens last, ±0.1 kcal/mol)

### NCBOc1ccccc1

{"conformer": "1", "shape": "H11-N1-C2-B3 159°; N1-C2-B3-O4 -15°; C2-B3-O4-C5 180°; B3-O4-C5-C6 -54°", "delta_e_kcal_per_mol": 0.00}
{"conformer": "2", "shape": "H11-N1-C2-B3 169°; N1-C2-B3-O4 161°; C2-B3-O4-C5 175°; B3-O4-C5-C6 -48°", "delta_e_kcal_per_mol": 1.25}
{"conformer": "3", "shape": "H11-N1-C2-B3 -167°; N1-C2-B3-O4 -169°; C2-B3-O4-C5 0°; B3-O4-C5-C6 96°", "delta_e_kcal_per_mol": 1.66}
{"conformer": "4", "shape": "H11-N1-C2-B3 -63°; N1-C2-B3-O4 156°; C2-B3-O4-C5 179°; B3-O4-C5-C6 -133°", "delta_e_kcal_per_mol": 2.57}
{"conformer": "5", "shape": "H11-N1-C2-B3 -177°; N1-C2-B3-O4 -104°; C2-B3-O4-C5 4°; B3-O4-C5-C6 55°", "delta_e_kcal_per_mol": 2.64}

### NCBc1ccncc1

{"conformer": "1", "shape": "H10-N1-C2-B3 61°; N1-C2-B3-C4 7°; C2-B3-C4-C5 12°", "delta_e_kcal_per_mol": 0.00}
{"conformer": "2", "shape": "H10-N1-C2-B3 -46°; N1-C2-B3-C4 -169°; C2-B3-C4-C5 -179°", "delta_e_kcal_per_mol": 0.42}
{"conformer": "3", "shape": "H10-N1-C2-B3 55°; N1-C2-B3-C4 -179°; C2-B3-C4-C5 -1°", "delta_e_kcal_per_mol": 2.03}

### NCCBCO

{"conformer": "1", "shape": "H7-N1-C2-C3 175°; N1-C2-C3-B4 61°; C2-C3-B4-C5 -178°; C3-B4-C5-O6 -1°; B4-C5-O6-H16 179°", "delta_e_kcal_per_mol": 0.00}
{"conformer": "2", "shape": "H7-N1-C2-C3 179°; N1-C2-C3-B4 -176°; C2-C3-B4-C5 -179°; C3-B4-C5-O6 4°; B4-C5-O6-H16 -30°", "delta_e_kcal_per_mol": 0.82}
{"conformer": "3", "shape": "H7-N1-C2-C3 58°; N1-C2-C3-B4 178°; C2-C3-B4-C5 -75°; C3-B4-C5-O6 -5°; B4-C5-O6-H16 179°", "delta_e_kcal_per_mol": 0.86}
{"conformer": "4", "shape": "H7-N1-C2-C3 -64°; N1-C2-C3-B4 -65°; C2-C3-B4-C5 -11°; C3-B4-C5-O6 -171°; B4-C5-O6-H16 -174°", "delta_e_kcal_per_mol": 0.97}
{"conformer": "5", "shape": "H7-N1-C2-C3 -61°; N1-C2-C3-B4 -177°; C2-C3-B4-C5 -1°; C3-B4-C5-O6 179°; B4-C5-O6-H16 -179°", "delta_e_kcal_per_mol": 1.36}

### NCCBc1ccc(C(F)(F)F)cc1

{"conformer": "1", "shape": "H15-N1-C2-C3 -180°; N1-C2-C3-B4 -176°; C2-C3-B4-C5 178°; C3-B4-C5-C6 -1°; C7-C8-C9-F10 31°", "delta_e_kcal_per_mol": 0.00}
{"conformer": "2", "shape": "H15-N1-C2-C3 -68°; N1-C2-C3-B4 63°; C2-C3-B4-C5 -177°; C3-B4-C5-C6 2°; C7-C8-C9-F10 32°", "delta_e_kcal_per_mol": 0.02}
{"conformer": "3", "shape": "H15-N1-C2-C3 -59°; N1-C2-C3-B4 62°; C2-C3-B4-C5 -176°; C3-B4-C5-C6 -177°; C7-C8-C9-F10 31°", "delta_e_kcal_per_mol": 0.36}
{"conformer": "4", "shape": "H15-N1-C2-C3 -67°; N1-C2-C3-B4 69°; C2-C3-B4-C5 -98°; C3-B4-C5-C6 3°; C7-C8-C9-F10 152°", "delta_e_kcal_per_mol": 0.64}